**Calculated deprotonation enthalpies (gas phase, 298.15 K, ±0.03 eV)**

C=Cc1ccc2c(SC)c[nH]c2c1:

| ion formed | atom | deprotonation enthalpy (eV) |
| --- | --- | --- |
| C=Cc1ccc2c(SC)c[n-]c2c1 | N | 14.732 |

CC(=O)Nc1c[nH]c2cc(Br)ccc12:

| ion formed | atom | deprotonation enthalpy (eV) |
| --- | --- | --- |
| CC(=O)Nc1c[n-]c2cc(Br)ccc12 | N | 14.531 |
| CC(=O)[N-]c1c[nH]c2cc(Br)ccc12 | N | 14.957 |
| [CH2-]C(=O)Nc1c[nH]c2cc(Br)ccc12 | C | 15.942 |

CC(=O)Nc1c[nH]c2cc(C(C)(C)C)ccc12:

| ion formed | atom | deprotonation enthalpy (eV) |
| --- | --- | --- |
| CC(=O)Nc1c[n-]c2cc(C(C)(C)C)ccc12 | N | 14.790 |
| CC(=O)[N-]c1c[nH]c2cc(C(C)(C)C)ccc12 | N | 15.167 |
| [CH2-]C(=O)Nc1c[nH]c2cc(C(C)(C)C)ccc12 | C | 16.110 |

CC(=O)Nc1c[nH]c2cc(C(F)(F)F)ccc12:

| ion formed | atom | deprotonation enthalpy (eV) |
| --- | --- | --- |
| CC(=O)Nc1c[n-]c2cc(C(F)(F)F)ccc12 | N | 14.423 |
| CC(=O)[N-]c1c[nH]c2cc(C(F)(F)F)ccc12 | N | 14.874 |
| [CH2-]C(=O)Nc1c[nH]c2cc(C(F)(F)F)ccc12 | C | 15.869 |

CC(=O)Nc1c[nH]c2cc(C3CC3)ccc12:

| ion formed | atom | deprotonation enthalpy (eV) |
| --- | --- | --- |
| CC(=O)Nc1c[n-]c2cc(C3CC3)ccc12 | N | 14.808 |
| CC(=O)[N-]c1c[nH]c2cc(C3CC3)ccc12 | N | 15.166 |
| [CH2-]C(=O)Nc1c[nH]c2cc(C3CC3)ccc12 | C | 16.111 |

CC(=O)Nc1c[nH]c2cc(CO)ccc12:

| ion formed | atom | deprotonation enthalpy (eV) |
| --- | --- | --- |
| CC(=O)Nc1c[n-]c2cc(CO)ccc12 | N | 14.628 |
| CC(=O)[N-]c1c[nH]c2cc(CO)ccc12 | N | 15.041 |
| CC(=O)Nc1c[nH]c2cc(C[O-])ccc12 | O | 15.907 |
| [CH2-]C(=O)Nc1c[nH]c2cc(CO)ccc12 | C | 16.007 |

CC(=O)Nc1c[nH]c2cc(Cl)ccc12:

| ion formed | atom | deprotonation enthalpy (eV) |
| --- | --- | --- |
| CC(=O)Nc1c[n-]c2cc(Cl)ccc12 | N | 14.560 |
| CC(=O)[N-]c1c[nH]c2cc(Cl)ccc12 | N | 14.977 |
| [CH2-]C(=O)Nc1c[nH]c2cc(Cl)ccc12 | C | 15.957 |

CC(=O)Nc1c[nH]c2cc(N(C)C)ccc12:

| ion formed | atom | deprotonation enthalpy (eV) |
| --- | --- | --- |
| CC(=O)Nc1c[n-]c2cc(N(C)C)ccc12 | N | 14.814 |
| CC(=O)[N-]c1c[nH]c2cc(N(C)C)ccc12 | N | 15.187 |
| [CH2-]C(=O)Nc1c[nH]c2cc(N(C)C)ccc12 | C | 16.154 |

CC(=O)Nc1c[nH]c2cc(O)ccc12:

| ion formed | atom | deprotonation enthalpy (eV) |
| --- | --- | --- |
| CC(=O)Nc1c[n-]c2cc(O)ccc12 | N | 14.774 |
| CC(=O)Nc1c[nH]c2cc([O-])ccc12 | O | 14.952 |
| CC(=O)[N-]c1c[nH]c2cc(O)ccc12 | N | 15.139 |
| [CH2-]C(=O)Nc1c[nH]c2cc(O)ccc12 | C | 16.091 |

CC(=O)Nc1c[nH]c2cc([N+](=O)[O-])ccc12:

| ion formed | atom | deprotonation enthalpy (eV) |
| --- | --- | --- |
| CC(=O)Nc1c[n-]c2cc([N+](=O)[O-])ccc12 | N | 14.215 |
| CC(=O)[N-]c1c[nH]c2cc([N+](=O)[O-])ccc12 | N | 14.709 |
| [CH2-]C(=O)Nc1c[nH]c2cc([N+](=O)[O-])ccc12 | C | 15.723 |

CC(=O)Nc1ccc2c(Br)c[nH]c2c1:

| ion formed | atom | deprotonation enthalpy (eV) |
| --- | --- | --- |
| CC(=O)Nc1ccc2c(Br)c[n-]c2c1 | N | 14.568 |
| CC(=O)[N-]c1ccc2c(Br)c[nH]c2c1 | N | 15.001 |
| [CH2-]C(=O)Nc1ccc2c(Br)c[nH]c2c1 | C | 15.845 |

CC(=O)Nc1ccc2c(C#N)c[nH]c2c1:

| ion formed | atom | deprotonation enthalpy (eV) |
| --- | --- | --- |
| CC(=O)Nc1ccc2c(C#N)c[n-]c2c1 | N | 14.219 |
| CC(=O)[N-]c1ccc2c(C#N)c[nH]c2c1 | N | 14.817 |
| [CH2-]C(=O)Nc1ccc2c(C#N)c[nH]c2c1 | C | 15.680 |